Tautomeric equilibria (computed, gas phase, 298.15 K, ±0.5 kcal/mol)

tautomer A,tautomer B,ΔH (A to B) (kcal/mol),ΔG (A to B) (kcal/mol)
CC(N)=C(O)OCC1CC1,CC(N)C(=O)OCC1CC1,-23.5,-23.5
C=C(N)C(O)OCC1CC1,CC(N)C(=O)OCC1CC1,-22.8,-23.2
CC(=N)C(O)OCC1CC1,CC(N)C(=O)OCC1CC1,-18.0,-18.4
C=C(N)C(O)OCCO,CC(N)C(=O)OCCO,-22.9,-23.1
CC(N)=C(O)OCCO,CC(N)C(=O)OCCO,-22.9,-23.4
CC(=N)C(O)OCCO,CC(N)C(=O)OCCO,-17.3,-17.0
CC(=N)C(O)OCO,CC(N)C(=O)OCO,-18.1,-17.8
CC(N)=C(O)OCO,CC(N)C(=O)OCO,-22.7,-22.8
C=C(N)C(O)OCO,CC(N)C(=O)OCO,-22.3,-22.8
CC(N)=C(O)OCS,CC(N)C(=O)OCS,-25.0,-24.8
CC(=N)C(O)OCS,CC(N)C(=O)OCS,-16.6,-16.5
C=C(N)C(O)OCS,CC(N)C(=O)OCS,-22.1,-22.5
C=C(N)C(O)OCS(C)(=O)=O,CC(N)C(=O)OCS(C)(=O)=O,-20.2,-21.1
CC(=N)C(O)OCS(C)(=O)=O,CC(N)C(=O)OCS(C)(=O)=O,-14.5,-14.3
CC(N)=C(O)OCS(C)(=O)=O,CC(N)C(=O)OCS(C)(=O)=O,-20.8,-21.0
CC(=N)C(O)OC[N+](=O)[O-],CC(N)C(=O)OC[N+](=O)[O-],-14.4,-14.5
CC(=N)C(O)OC=[N+]([O-])O,CC(N)C(=O)OC[N+](=O)[O-],-29.9,-30.1
CC(N)C(=O)OC=[N+]([O-])O,CC(N)C(=O)OC[N+](=O)[O-],-16.9,-16.2
C=C(N)C(O)OC[N+](=O)[O-],CC(N)C(=O)OC[N+](=O)[O-],-20.3,-20.8
CC(N)=C(O)OCc1ccccc1,CC(N)C(=O)OCc1ccccc1,-22.4,-22.7
C=C(N)C(O)OCc1ccccc1,CC(N)C(=O)OCc1ccccc1,-22.4,-22.9
CC(=N)C(O)OCc1ccccc1,CC(N)C(=O)OCc1ccccc1,-17.3,-17.4
CCC(N)=C(O)OC,CCC(N)C(=O)OC,-25.9,-25.7
CC=C(N)C(O)OC,CCC(N)C(=O)OC,-21.2,-21.3
CCC(=N)C(O)OC,CCC(N)C(=O)OC,-18.8,-19.3
CCC(N)=C(O)OC=C(O)O,CCC(N)C(=O)OCC(=O)O,-48.9,-47.9
CC=C(N)C(O)OC=C(O)O,CCC(N)C(=O)OCC(=O)O,-42.2,-42.2
CCC(N)=C(O)OCC(=O)O,CCC(N)C(=O)OCC(=O)O,-23.0,-22.9
CC=C(N)C(O)OCC(=O)O,CCC(N)C(=O)OCC(=O)O,-20.0,-20.1
C=C(O)COC(O)C(=N)CC,CCC(N)C(=O)OCC(C)=O,-29.7,-30.2
CCC(=N)C(O)OC=C(C)O,CCC(N)C(=O)OCC(C)=O,-28.8,-28.7
CCC(N)=C(O)OC=C(C)O,CCC(N)C(=O)OCC(C)=O,-33.8,-33.4
C=C(O)COC(O)=C(N)CC,CCC(N)C(=O)OCC(C)=O,-35.0,-35.3
CCC(N)=C(O)OCC(C)C,CCC(N)C(=O)OCC(C)C,-25.7,-25.3
CC=C(N)C(O)OCC(C)C,CCC(N)C(=O)OCC(C)C,-21.4,-20.9
CCC(=N)C(O)OCC(C)C,CCC(N)C(=O)OCC(C)C,-18.6,-18.8
CC=C(N)C(O)OCC(F)(F)F,CCC(N)C(=O)OCC(F)(F)F,-19.6,-19.7
CCC(N)=C(O)OCC(F)(F)F,CCC(N)C(=O)OCC(F)(F)F,-24.8,-24.6
CCC(=N)C(O)OCC(F)(F)F,CCC(N)C(=O)OCC(F)(F)F,-16.7,-17.3